# Calculated heats of reaction (gas phase, 298.15 K, from a machine-learned potential, ±2 kJ/mol)

reaction: type | heat of reaction (kJ/mol)
- COC(O)c1nccs1 ⇌ O=Cc1nccs1 + CO: reverse of the addition of methanol to the carbonyl group | 41.9
- CN=Cc1nccs1 + O ⇌ O=Cc1nccs1 + CN: reverse of the imine formation with methylamine | 29.3